Reaction enthalpies from bond strengths, computed (isolated molecules, 298.15 K, bond dissociation enthalpies in kJ/mol, machine-learned potential, ±2 kJ/mol)

CCC(C)CCCO + S -> CCC(C)S + CCCO
Broken: C-C in CCC(C)CCCO 362.8, S-H in S 380.5
Formed: C-S in CCC(C)S 309.6, C-H in CCCO 424.7
ΔH = 743.3 - 734.3 = 9.0 kJ/mol

CSc1ccc(C#N)s1 + [H][H] -> C + N#Cc1ccc(S)s1
Broken: C-S in CSc1ccc(C#N)s1 264.3, H-H in [H][H] 435.4
Formed: C-H in C 438.0, S-H in N#Cc1ccc(S)s1 316.5
ΔH = 699.7 - 754.5 = -54.8 kJ/mol